**Interaction energies of COCB(O)O and methyl formate, COC=O, H···O, computed (gas phase, molecules kept rigid in the shapes that they have in contact, zero with the same shapes far apart, ±0.4 kJ/mol)**

distance (Å): interaction energy (kJ/mol)
- 1.46: -5
- 1.66: -27
- 1.86: -32
- 2.06: -29
- 2.26: -25
- 2.56: -18
- 2.86: -12
- 3.36: -6
- 3.86: -3
- 4.86: -1
- 5.86: 0
- 7.86: 0